**Calculated geometry (gas phase, Å, at the energy minimum)**

**CS(=O)(=O)c1nncc2nc(C(F)(F)F)nc(N)c12, C8H6F3N5O2S**

Rotational constants (GHz): 0.788, 0.203, 0.172

25
C8H6F3N5O2S
C -0.181 -1.024 0.886
H 0.627 -2.458 -0.349
C 1.193 -0.346 -3.893
N -0.711 -0.900 2.103
C 0.476 0.319 -1.256
H -0.130 -2.997 1.132
H 0.077 3.522 0.600
H 1.238 -1.195 -4.574
C -0.132 1.379 0.773
N -0.615 1.484 2.034
N 0.730 1.460 -1.838
H 0.513 0.416 -4.254
F -2.689 -0.287 3.970
H 2.181 0.061 -3.707
N 0.625 2.628 -1.148
O 1.532 -1.988 -1.913
N 0.086 -2.262 0.481
C -0.901 0.328 2.582
S 0.559 -1.049 -2.415
C -1.517 0.349 3.975
C 0.190 2.580 0.081
F -0.719 -0.272 4.845
C 0.070 0.166 0.103
O -0.783 -1.497 -2.627
F -1.719 1.583 4.410

**CCc1cn[nH]n1, C4H7N3**

Rotational constants (GHz): 7.053, 1.912, 1.690

14
C4H7N3
H 2.954 -1.644 0.111
C 0.244 -0.274 0.396
H 0.923 1.482 1.627
H -2.568 0.698 -1.347
N 2.188 -1.030 0.319
H -1.659 -1.129 0.094
C 1.121 0.569 1.096
H -1.678 0.394 0.965
N 2.354 0.066 1.036
H -1.055 0.077 -2.015
C -1.496 0.608 -1.174
H -1.070 1.611 -1.148
N 0.957 -1.292 -0.092
C -1.216 -0.135 0.131